# Electron affinities of radicals, computed (gas phase, 298.15 K, from a machine-learned potential, ±2 kJ/mol)

| radical | anion | electron affinity (kJ/mol) |
| --- | --- | --- |
| O=C1[CH]CC(C(=O)O)O1 | O=C1[CH-]CC(C(=O)O)O1 | 236.9 |
| O=C1CC[C](C(=O)O)O1 | O=C1CC[C-](C(=O)O)O1 | 176.1 |
| [O]C(=O)C1CCC(=O)O1 | O=C1CCC(C(=O)[O-])O1 | 393.9 |
| O=C1[CH]CC(C2CC2)O1 | O=C1[CH-]CC(C2CC2)O1 | 168.8 |
| O=C1[CH]CC(Cc2ccccc2)O1 | O=C1[CH-]CC(Cc2ccccc2)O1 | 173.2 |
| O=C1[CH]CC(Cl)O1 | O=C1[CH-]CC(Cl)O1 | 215.5 |
| O=C1[CH]CC(F)O1 | O=C1[CH-]CC(F)O1 | 200.9 |
| O=C1[CH]CC(O)O1 | O=C1[CH-]CC(O)O1 | 188.9 |
| O=C1[CH]CC(S)O1 | O=C1[CH-]CC(S)O1 | 193.1 |
| O=C1CCC([S])O1 | O=C1CCC([S-])O1 | 271.2 |
| O=C1[CH]CC(c2ccccc2)O1 | O=C1[CH-]CC(c2ccccc2)O1 | 185.4 |
| O=C1OC(Br)C[C]1C(F)(F)F | O=C1OC(Br)C[C-]1C(F)(F)F | 307.5 |
| O=C1OC(Br)C[C]1C1CC1 | O=C1OC(Br)C[C-]1C1CC1 | 203.8 |
| O=C1OC(Br)C[C]1S | O=C1OC(Br)C[C-]1S | 220.3 |
| O=C1OC(Br)CC1[S] | O=C1OC(Br)CC1[S-] | 288.4 |